Conformers (computed, isolated molecules, atoms numbered as in the SMILES, hydrogens last, from a machine-learned potential, ±0.004 eV):

O[C@H](c1cncs1)n1nnc2ccccc21

conformer: shape, ΔE (eV)
1: H17-O1-C2-C3 -171°; O1-C2-C3-C4 11°; O1-C2-N8-N9 -103°, 0.000
2: H17-O1-C2-C3 -170°; O1-C2-C3-C4 -154°; O1-C2-N8-N9 -116°, 0.008
3: H17-O1-C2-C3 66°; O1-C2-C3-C4 -132°; O1-C2-N8-N9 50°, 0.071
4: H17-O1-C2-C3 75°; O1-C2-C3-C4 105°; O1-C2-N8-N9 45°, 0.090

CCCC(N)(N)C#N

1: C1-C2-C3-C4 -176°; C2-C3-C4-N5 -179°; C3-C4-N5-H16 58°; C3-C4-N6-H18 62°, 0.000
2: C1-C2-C3-C4 -180°; C2-C3-C4-N5 -61°; C3-C4-N5-H16 -57°; C3-C4-N6-H18 -58°, 0.001
3: C1-C2-C3-C4 -176°; C2-C3-C4-N5 -59°; C3-C4-N5-H16 60°; C3-C4-N6-H18 69°, 0.005
4: C1-C2-C3-C4 -179°; C2-C3-C4-N5 61°; C3-C4-N5-H16 59°; C3-C4-N6-H18 61°, 0.038
5: C1-C2-C3-C4 178°; C2-C3-C4-N5 178°; C3-C4-N5-H16 57°; C3-C4-N6-H18 174°, 0.068

F/C=C/C=C/c1ccc(Cl)cc1

1: C2-C3-C4-C5 -180°; C4-C5-C6-C7 180°, 0.000
2: C2-C3-C4-C5 -38°; C4-C5-C6-C7 -17°, 0.127

F/C=C/C=C\c1ccc(Cl)cc1

1: C2-C3-C4-C5 -176°; C4-C5-C6-C7 -141°, 0.000
2: C2-C3-C4-C5 -43°; C4-C5-C6-C7 139°, 0.160

C1CNC[C@H]2NCC[C@@H]2SC1

1: differs in other angles, 0.000
2: differs in other angles, 0.014
3: differs in other angles, 0.019
4: differs in other angles, 0.085
5: differs in other angles, 0.125

CC(=O)Oc1cccnc1S(C)(=O)=O

1: C1-C2-O4-C5 -167°; C2-O4-C5-C6 -83°; N9-C10-S11-C12 15°, 0.000
2: C1-C2-O4-C5 -171°; C2-O4-C5-C6 -114°; N9-C10-S11-C12 70°, 0.006
3: C1-C2-O4-C5 167°; C2-O4-C5-C6 81°; N9-C10-S11-C12 108°, 0.109